## Computed geometry (isolated molecules, Å, at the energy minimum)

25
C12H12O
C 1.182 3.305 -0.500
O 0.263 3.715 -1.427
H -0.333 0.765 -2.884
H -1.953 -2.672 3.083
C -1.503 -3.123 2.200
C -1.302 -0.776 1.301
C 1.079 0.900 -1.155
C 0.416 -0.148 -0.280
C -0.694 0.179 0.498
C 0.289 -2.408 0.577
H 0.684 -3.416 0.605
H -0.801 -3.888 2.526
C 0.900 -1.452 -0.229
H 1.533 4.136 0.091
H -2.160 -0.502 1.901
H -2.298 -3.619 1.642
C 1.601 2.052 -0.340
C -0.219 2.730 -2.245
H 1.764 -1.723 -0.822
H 1.915 0.405 -1.662
H -0.918 3.130 -2.961
H -1.079 1.191 0.474
C 0.124 1.446 -2.180
C -0.822 -2.086 1.352
H 2.330 1.858 0.434

Structure: Cc1ccc(C2C=COC=C2)cc1

15
C6H7ClO
C 1.250 1.334 -0.588
C -1.036 -0.460 1.418
C 1.062 0.519 0.448
H -0.617 0.094 -2.929
H -1.537 0.494 1.278
Cl -0.427 -0.493 3.099
H -1.146 -1.547 -1.209
C -0.475 -0.734 -0.972
C 0.100 -0.631 0.412
H 1.924 2.175 -0.578
H 0.616 -1.559 0.674
H -1.757 -1.269 1.332
H 1.616 0.714 1.354
O 0.632 1.216 -1.805
C -0.205 0.147 -1.934

Structure: ClCC1C=COC=C1

15
C6H6F2O
C 0.765 -1.278 -1.231
H -1.197 1.204 -0.612
H -1.661 -0.217 1.498
C -0.620 -1.743 0.559
C -0.958 -0.465 0.717
O 0.246 -2.217 -0.385
H -1.010 -2.545 1.165
F 0.834 2.639 -0.079
F -0.472 2.199 1.616
H 1.411 -1.732 -1.965
H 0.972 0.668 -1.912
C -0.393 0.629 -0.140
C 0.507 0.027 -1.178
H 1.209 1.197 1.242
C 0.366 1.633 0.706

Structure: FC(F)C1C=COC=C1

22
C11H9FO
O -0.897 0.303 -3.289
H 0.760 -1.849 -0.770
H -0.796 1.500 -0.081
C 0.255 -0.265 0.534
F 0.247 1.429 4.280
H 2.023 0.219 -1.664
C -0.337 0.980 0.750
H 1.304 -1.890 1.456
C 0.842 -0.923 1.610
C 0.405 0.502 -2.923
H -0.799 2.523 2.193
H -2.624 -0.646 -2.828
H 0.914 1.137 -3.631
C 0.846 -0.360 2.884
C 0.252 -0.882 -0.854
H 1.299 -0.861 3.726
C 0.250 0.873 3.056
H -1.821 -1.721 -0.793
C 0.984 -0.018 -1.843
C -1.148 -1.094 -1.360
C -1.617 -0.518 -2.465
C -0.345 1.560 2.011

Structure: Fc1ccc(C2C=COC=C2)cc1